# Electron affinities of radicals (computed, isolated molecules, 298.15 K, machine-learned potential, ±0.5 kcal/mol)

{"radical": "[O]Cc1ccc2cc(Br)oc2c1", "anion": "[O-]Cc1ccc2cc(Br)oc2c1", "electron_affinity_kcal_per_mol": 54.1}
{"radical": "[O]Cc1cc2ccc(F)cc2o1", "anion": "[O-]Cc1cc2ccc(F)cc2o1", "electron_affinity_kcal_per_mol": 56.9}